Reaction enthalpies from bond strengths, computed (gas phase, 298.15 K, bond dissociation enthalpies in kJ/mol, machine-learned potential, ±1.8 kJ/mol):

C=CCCPS + hydrogen chloride, Cl -> vinyl chloride, C=CCl + CCPS; broken C-C in C=CCCPS 412.9, Cl-H in hydrogen chloride, Cl 431.1; formed C-Cl in vinyl chloride, C=CCl 396.0, C-H in CCPS 412.9; ΔH 844.0 - 808.9 = 35.1 kJ/mol